Conformers (computed, isolated molecules, atoms numbered as in the SMILES, hydrogens last, ±0.1 kcal/mol)

CC(=O)[C@H]1O[C@@H]1[C@@H]1CO1:

| conformer | shape | relative energy (kcal/mol) |
| --- | --- | --- |
| 1 | C1-C2-C4-O5 -12°; O5-C6-C7-C8 25° | 0.00 |
| 2 | C1-C2-C4-O5 -13°; O5-C6-C7-C8 170° | 0.24 |
| 3 | C1-C2-C4-O5 -15°; O5-C6-C7-C8 -99° | 2.17 |

C#CC/C=C/S[C@H](C=C)C1CCC1:

| conformer | shape | relative energy (kcal/mol) |
| --- | --- | --- |
| 1 | C2-C3-C4-C5 -126°; C4-C5-S6-C7 -145°; C5-S6-C7-C8 -63°; S6-C7-C8-C9 116°; S6-C7-C10-C11 -67° | 0.00 |
| 2 | C2-C3-C4-C5 -119°; C4-C5-S6-C7 141°; C5-S6-C7-C8 64°; S6-C7-C8-C9 -116°; S6-C7-C10-C11 -62° | 0.42 |
| 3 | C2-C3-C4-C5 4°; C4-C5-S6-C7 145°; C5-S6-C7-C8 65°; S6-C7-C8-C9 -115°; S6-C7-C10-C11 -67° | 0.52 |
| 4 | C2-C3-C4-C5 -126°; C4-C5-S6-C7 -143°; C5-S6-C7-C8 -63°; S6-C7-C8-C9 115°; S6-C7-C10-C11 173° | 1.10 |
| 5 | C2-C3-C4-C5 -1°; C4-C5-S6-C7 -179°; C5-S6-C7-C8 -67°; S6-C7-C8-C9 114°; S6-C7-C10-C11 53° | 1.18 |

CC(=O)[C@H](O)C(=O)OCC1CC1:

| conformer | shape | relative energy (kcal/mol) |
| --- | --- | --- |
| 1 | C1-C2-C4-O5 -169°; C2-C4-O5-H17 -15°; C2-C4-C6-O7 -84°; C4-C6-O8-C9 -175°; C6-O8-C9-C10 95°; hydrogen bond O5-H···O3 2.00 Å | 0.00 |
| 2 | C1-C2-C4-O5 -177°; C2-C4-O5-H17 -10°; C2-C4-C6-O7 87°; C4-C6-O8-C9 173°; C6-O8-C9-C10 -94°; hydrogen bond O5-H···O3 1.99 Å | 0.18 |
| 3 | C1-C2-C4-O5 -168°; C2-C4-O5-H17 -14°; C2-C4-C6-O7 -80°; C4-C6-O8-C9 -178°; C6-O8-C9-C10 -175°; hydrogen bond O5-H···O3 2.00 Å | 0.47 |
| 4 | C1-C2-C4-O5 36°; C2-C4-O5-H17 -120°; C2-C4-C6-O7 119°; C4-C6-O8-C9 180°; C6-O8-C9-C10 78°; hydrogen bond O5-H···O7 2.01 Å | 0.52 |
| 5 | C1-C2-C4-O5 -61°; C2-C4-O5-H17 -103°; C2-C4-C6-O7 104°; C4-C6-O8-C9 174°; C6-O8-C9-C10 -172°; hydrogen bond O5-H···O7 2.08 Å | 1.22 |

CC(=O)N[C@](C)(CN)O[C@]1(C(=O)Oc2cc[nH]c2)C[C@H]1Br:

| conformer | shape | relative energy (kcal/mol) |
| --- | --- | --- |
| 1 | C1-C2-N4-C5 -178°; C2-N4-C5-C6 -36°; N4-C5-C7-N8 -48°; C5-C7-N8-H31 175°; N4-C5-O9-C10 -36°; hydrogen bond N4-H···N8 2.17 Å | 0.00 |
| 2 | C1-C2-N4-C5 -178°; C2-N4-C5-C6 -37°; N4-C5-C7-N8 -44°; C5-C7-N8-H31 177°; N4-C5-O9-C10 -29°; hydrogen bond N4-H···N8 2.10 Å | 0.78 |
| 3 | C1-C2-N4-C5 -171°; C2-N4-C5-C6 -55°; N4-C5-C7-N8 -54°; C5-C7-N8-H31 173°; N4-C5-O9-C10 -127°; hydrogen bond N4-H···N8 2.18 Å | 2.19 |
| 4 | C1-C2-N4-C5 176°; C2-N4-C5-C6 57°; N4-C5-C7-N8 -177°; C5-C7-N8-H31 52°; N4-C5-O9-C10 -80° | 4.17 |
| 5 | C1-C2-N4-C5 -174°; C2-N4-C5-C6 57°; N4-C5-C7-N8 -178°; C5-C7-N8-H31 -69°; N4-C5-O9-C10 -94°; hydrogen bond N4-H···O12 2.05 Å | 4.51 |

CC(=O)N[C@](C)(CN)O[C@@]1(C(=O)Oc2cc[nH]c2)C[C@H]1Br:

| conformer | shape | relative energy (kcal/mol) |
| --- | --- | --- |
| 1 | C1-C2-N4-C5 172°; C2-N4-C5-C6 153°; N4-C5-C7-N8 54°; C5-C7-N8-H31 -89°; N4-C5-O9-C10 22° | 0.00 |
| 2 | C1-C2-N4-C5 -178°; C2-N4-C5-C6 -34°; N4-C5-C7-N8 -52°; C5-C7-N8-H31 -71°; N4-C5-O9-C10 -92° | 1.47 |
| 3 | C1-C2-N4-C5 169°; C2-N4-C5-C6 151°; N4-C5-C7-N8 56°; C5-C7-N8-H31 153°; N4-C5-O9-C10 18°; hydrogen bond N8-H···O3 2.26 Å | 1.53 |
| 4 | C1-C2-N4-C5 174°; C2-N4-C5-C6 173°; N4-C5-C7-N8 -178°; C5-C7-N8-H31 -167°; N4-C5-O9-C10 37° | 2.60 |
| 5 | C1-C2-N4-C5 170°; C2-N4-C5-C6 61°; N4-C5-C7-N8 -55°; C5-C7-N8-H31 -74°; N4-C5-O9-C10 -78° | 3.25 |

CC(=O)N[C@](C)(CN)O[C@@]1(C(=O)Oc2cc[nH]c2)C[C@@H]1Br:

| conformer | shape | relative energy (kcal/mol) |
| --- | --- | --- |
| 1 | C1-C2-N4-C5 177°; C2-N4-C5-C6 71°; N4-C5-C7-N8 -45°; C5-C7-N8-H31 -160°; N4-C5-O9-C10 91°; hydrogen bond N4-H···O12 1.99 Å | 0.00 |
| 2 | C1-C2-N4-C5 180°; C2-N4-C5-C6 -61°; N4-C5-C7-N8 49°; C5-C7-N8-H31 -164°; N4-C5-O9-C10 -133° | 0.25 |
| 3 | C1-C2-N4-C5 -172°; C2-N4-C5-C6 -64°; N4-C5-C7-N8 -72°; C5-C7-N8-H31 71°; N4-C5-O9-C10 -140° | 0.55 |
| 4 | C1-C2-N4-C5 172°; C2-N4-C5-C6 161°; N4-C5-C7-N8 49°; C5-C7-N8-H31 -88°; N4-C5-O9-C10 -69° | 2.08 |